Conformers of CN(C)c1ccc(S(C)(=O)=O)cn1, calculated (isolated molecules, atoms numbered as in the SMILES, hydrogens last, ±0.4 kJ/mol)

conformer: shape | ΔE (kJ/mol)
1: C1-N2-C4-C5 -169°; C6-C7-S8-C9 -91° | 0.0
2: C1-N2-C4-C5 10°; C6-C7-S8-C9 -92° | 0.4